Geometry and vibrations of C[C@H]1C(=O)N[C@H]1C(=O)O, C5H7NO3 (calculated, gas phase, Å, at the energy minimum)

Frequencies (harmonic, cm-1): 62, 65, 153, 208, 230, 259, 371, 391, 458, 512, 594, 636, 698, 730, 769, 821, 878, 945, 1055, 1079, 1085, 1154, 1174, 1192, 1205, 1284, 1328, 1344, 1372, 1420, 1435, 1505, 1509, 1824, 1866, 3045, 3091, 3105, 3126, 3136, 3618, 3770
Zero-point energy: 77.9 kcal/mol
Entropy at 298.15 K (vibrations below 60 cm^-1 counted as 60): 386.3 J/(mol K)
Rotational constants (GHz): 2.985, 1.274, 1.086

16
C5H7NO3
C -1.643 0.422 0.048
C -0.272 0.961 -0.296
C 0.545 1.469 0.905
O 0.360 2.261 1.786
N 1.592 0.627 0.607
C 0.911 -0.048 -0.483
C 0.557 -1.483 -0.198
O 0.738 -2.054 0.843
O -0.008 -2.058 -1.276
H -1.587 -0.311 0.853
H -2.112 -0.042 -0.817
H -2.275 1.240 0.390
H -0.315 1.688 -1.104
H 2.319 0.278 1.210
H 1.415 0.015 -1.446
H -0.225 -2.965 -1.024